Proton affinities, computed (isolated molecules, 298.15 K, ±0.02 eV)

CC(C)(C)c1ccccc1O

| ion formed | atom | proton affinity (eV) |
| --- | --- | --- |
| CC(C)(C)c1ccccc1[OH2+] | O | 7.979 |

CS(=O)(=O)CN=CCCO

| ion formed | atom | proton affinity (eV) |
| --- | --- | --- |
| CS(=O)(=O)C[NH+]=CCCO | N | 9.568 |
| CS(=O)(=[OH+])CN=CCCO | O | 8.971 |

COC(=O)CCCCCc1ccccc1

| ion formed | atom | proton affinity (eV) |
| --- | --- | --- |
| COC(=[OH+])CCCCCc1ccccc1 | O | 9.141 |
| C[OH+]C(=O)CCCCCc1ccccc1 | O | 8.414 |

COc1ccc2cccc(S(C)(=O)=O)c2c1

| ion formed | atom | proton affinity (eV) |
| --- | --- | --- |
| COc1ccc2cccc(S(C)(=O)=[OH+])c2c1 | O | 8.738 |
| C[OH+]c1ccc2cccc(S(C)(=O)=O)c2c1 | O | 8.054 |